Proton affinities of CC(=O)O, calculated (isolated molecules, 298.15 K, ±0.4 kcal/mol)

ion formed,atom,proton affinity (kcal/mol)
CC(O)=[OH+],O,188.0